**Enthalpies of isomers, calculated (isolated molecules, 298.15 K)**

**C11H14N2S (±0.6 kcal/mol)**

| isomer | relative enthalpy (kcal/mol) |
| --- | --- |
| c1ncc2c(n1)[C@H]1CCSC[C@@H]1CC2 | 0.0 |
| c1ncc2c(n1)CC[C@H]1SCC[C@@H]1C2 | 2.9 |
| c1cc2c(cn1)[C@H]1NCCC[C@@H]1CS2 | 8.7 |
| CCc1cc(SC)c(NC)cc1C#N | 12.4 |
| c1cncc(C[C@H]2N[C@@H]3SCC[C@H]23)c1 | 28.9 |
| c1nncc2c1CC[C@H]1CCC[C@@H]1S2 | 29.7 |

**C13H21NO3S (±0.3 kcal/mol)**

| isomer | relative enthalpy (kcal/mol) |
| --- | --- |
| CO[C@H]1CCC[C@]23OCSC[C@H]2CC[C@]13C(N)=O | 0.0 |
| CO[C@H]1CCC[C@]23OCSC[C@@H]2CC[C@]13C(N)=O | 2.3 |
| CO[C@H]1CCC[C@]23OCSC[C@H]2CC[C@@]13C(N)=O | 7.4 |
| CO[C@H]1CCC[C@]23OCSC[C@@H]2CC[C@@]13C(N)=O | 33.2 |

**C6H9BO5 (±0.2 kcal/mol)**

| isomer | relative enthalpy (kcal/mol) |
| --- | --- |
| O=C(/C=C\[C@H](O)[C@H]1CO1)B(O)O | 0.0 |
| O=C(/C=C/[C@H](O)[C@@H]1CO1)B(O)O | 0.3 |
| O=C(/C=C/[C@H](O)[C@H]1CO1)B(O)O | 0.9 |
| O=C(/C=C\[C@H](O)[C@@H]1CO1)B(O)O | 2.0 |

**C12H14FN3OS (±0.3 kcal/mol)**

| isomer | relative enthalpy (kcal/mol) |
| --- | --- |
| O/N=C\NNC1(C#Cc2csc(F)c2)CCCC1 | 0.0 |
| O/N=C/NNC1(C#Cc2csc(F)c2)CCCC1 | 3.6 |

**C18H20N4O2 (±0.3 kcal/mol)**

| isomer | relative enthalpy (kcal/mol) |
| --- | --- |
| NCc1ccccc1C(=O)N[C@H]1C[C@H]2CCO[C@H]2c2cncnc21 | 0.0 |
| NCc1ccccc1C(=O)N[C@H]1C[C@@H]2CCO[C@@H]2c2cncnc21 | 0.6 |
| NCc1ccccc1C(=O)N[C@H]1C[C@H]2CCO[C@@H]2c2cncnc21 | 3.5 |
| NCc1ccccc1C(=O)N[C@H]1C[C@@H]2CCO[C@H]2c2cncnc21 | 4.2 |

**C10H7NO2 (±0.2 kcal/mol)**

| isomer | relative enthalpy (kcal/mol) |
| --- | --- |
| N#Cc1ccc(/C=C/C(=O)O)cc1 | 0.0 |
| N#Cc1ccc(/C=C\C(=O)O)cc1 | 4.8 |